# Conformers, computed (gas phase, atoms numbered as in the SMILES, hydrogens last, machine-learned potential, ±0.004 eV)

## CC(=O)Nc1ccc2cccc(C(C)(C)C)c2c1

conformer	shape	energy above the lowest (eV)
1	C1-C2-N4-C5 -178°; C2-N4-C5-C6 179°; C11-C12-C13-C14 -118°	0.000
2	C1-C2-N4-C5 -178°; C2-N4-C5-C6 -4°; C11-C12-C13-C14 0°	0.059
3	C1-C2-N4-C5 177°; C2-N4-C5-C6 3°; C11-C12-C13-C14 -117°	0.061
4	C1-C2-N4-C5 -1°; C2-N4-C5-C6 135°; C11-C12-C13-C14 -118°	0.122

## CC(=O)Nc1ccc2cccc(C(C)=O)c2c1

conformer	shape	energy above the lowest (eV)
1	C1-C2-N4-C5 -175°; C2-N4-C5-C6 -11°; C11-C12-C13-C14 10°	0.000
2	C1-C2-N4-C5 -176°; C2-N4-C5-C6 172°; C11-C12-C13-C14 -139°	0.074
3	C1-C2-N4-C5 2°; C2-N4-C5-C6 -146°; C11-C12-C13-C14 -17°	0.096
4	C1-C2-N4-C5 178°; C2-N4-C5-C6 3°; C11-C12-C13-C14 -134°	0.141

## CC(=O)Nc1ccc2cccc(C(F)(F)F)c2c1

conformer	shape	energy above the lowest (eV)
1	C1-C2-N4-C5 -178°; C2-N4-C5-C6 -2°; C11-C12-C13-F14 0°	0.000
2	C1-C2-N4-C5 -178°; C2-N4-C5-C6 178°; C11-C12-C13-F14 0°	0.030
3	C1-C2-N4-C5 -1°; C2-N4-C5-C6 -141°; C11-C12-C13-F14 -119°	0.103
4	C1-C2-N4-C5 4°; C2-N4-C5-C6 -50°; C11-C12-C13-F14 -120°	0.131

## CC(=O)Nc1ccc2cccc(C(N)=O)c2c1

conformer	shape	energy above the lowest (eV)
1	C1-C2-N4-C5 -177°; C2-N4-C5-C6 -6°; C11-C12-C13-N14 37°; C12-C13-N14-H27 174°	0.000
2	C1-C2-N4-C5 -175°; C2-N4-C5-C6 153°; C11-C12-C13-N14 -141°; C12-C13-N14-H27 179°	0.034
3	C1-C2-N4-C5 -174°; C2-N4-C5-C6 163°; C11-C12-C13-N14 -46°; C12-C13-N14-H27 -173°	0.079
4	C1-C2-N4-C5 -178°; C2-N4-C5-C6 -6°; C11-C12-C13-N14 137°; C12-C13-N14-H27 -166°	0.079
5	C1-C2-N4-C5 0°; C2-N4-C5-C6 -142°; C11-C12-C13-N14 -39°; C12-C13-N14-H27 -175°	0.083

## CC(=O)Nc1ccc2cccc(C3CC3)c2c1

conformer	shape	energy above the lowest (eV)
1	C1-C2-N4-C5 175°; C2-N4-C5-C6 -176°; C11-C12-C13-C14 103°	0.000
2	C1-C2-N4-C5 -177°; C2-N4-C5-C6 -1°; C11-C12-C13-C14 -33°	0.032
3	C1-C2-N4-C5 0°; C2-N4-C5-C6 -140°; C11-C12-C13-C14 -31°	0.107
4	C1-C2-N4-C5 -4°; C2-N4-C5-C6 53°; C11-C12-C13-C14 -31°	0.122
5	C1-C2-N4-C5 -178°; C2-N4-C5-C6 179°; C11-C12-C13-C14 -142°	0.151

## CC(=O)Nc1ccc2cccc(C=O)c2c1

conformer	shape	energy above the lowest (eV)
1	C1-C2-N4-C5 -178°; C2-N4-C5-C6 -2°; C11-C12-C13-O14 -180°	0.000
2	C1-C2-N4-C5 -178°; C2-N4-C5-C6 179°; C11-C12-C13-O14 -1°	0.098
3	C1-C2-N4-C5 -177°; C2-N4-C5-C6 -177°; C11-C12-C13-O14 -179°	0.105
4	C1-C2-N4-C5 1°; C2-N4-C5-C6 -147°; C11-C12-C13-O14 177°	0.110
5	C1-C2-N4-C5 178°; C2-N4-C5-C6 2°; C11-C12-C13-O14 0°	0.139